Vibrations of NC[C@H]1CCCC[C@H]1Br, C7H14BrN (calculated, gas phase, harmonic)

Harmonic vibrations (cm^-1): 72, 124, 155, 190, 217, 228, 272, 356, 375, 458, 473, 489, 552, 668, 786, 823, 852, 870, 894, 921, 964, 997, 1047, 1050, 1082, 1093, 1105, 1113, 1163, 1190, 1229, 1236, 1288, 1298, 1311, 1329, 1342, 1371, 1381, 1392, 1396, 1402, 1428, 1481, 1490, 1494, 1505, 1513, 1660, 2965, 2991, 3011, 3017, 3032, 3044, 3075, 3080, 3090, 3091, 3094, 3140, 3510, 3598
Zero-point energy: 129.9 kcal/mol
Entropy at 298.15 K (vibrations below 60 cm^-1 counted as 60): 404.6 J/(mol K)
Rotational constants (GHz): 1.178, 1.099, 0.703